Reaction enthalpies from bond strengths (computed, isolated molecules, 298.15 K, bond dissociation enthalpies in kcal/mol, from a machine-learned potential, ±0.5 kcal/mol)

C#CC1CN(F)CCO1 + Br -> C#CBr + FN1CCOCC1; broken C-C in C#CC1CN(F)CCO1 119.5, Br-H in Br 87.2; formed C-Br in C#CBr 95.3, C-H in FN1CCOCC1 97.3; ΔH 206.7 - 192.6 = 14.1 kcal/mol